Conformers of Nc1ccccc1C=O, calculated (gas phase, atoms numbered as in the SMILES, hydrogens last, machine-learned potential, ±0.1 kcal/mol)

| conformer | shape | energy above the lowest (kcal/mol) |
| --- | --- | --- |
| 1 | H10-N1-C2-C3 171°; C6-C7-C8-O9 -179°; hydrogen bond N1-H···O9 1.96 Å | 0.00 |
| 2 | H10-N1-C2-C3 -149°; C6-C7-C8-O9 7° | 6.27 |